**Geometry (computed, isolated molecules, Å, at the energy minimum)**

O=C(O)CC(=O)O/N=C\Cc1ccccc1, C11H11NO4

27
C11H11NO4
O -2.114 0.846 -0.073
H -1.373 -0.119 1.885
C 2.665 0.216 0.900
H -1.062 -2.156 -0.416
H 0.846 -2.442 3.024
H 3.169 0.961 0.300
H -1.211 -1.868 2.065
O -0.870 0.747 -4.051
N -1.832 -0.376 -0.739
O 0.067 1.544 -2.178
H 3.297 -2.205 3.184
C -2.331 1.581 -2.406
C 0.620 -0.874 1.579
C 1.285 0.084 0.810
C 1.356 -1.696 2.428
C -0.915 1.292 -2.824
C -2.428 1.861 -0.928
C -0.886 -1.005 1.485
H -2.963 0.745 -2.692
C 2.738 -1.561 2.519
O -2.758 2.910 -0.460
H 4.469 -0.500 1.823
H -2.668 2.478 -2.923
C 3.395 -0.604 1.756
C -1.289 -1.208 0.060
H 0.064 0.626 -4.262
H 0.728 0.722 0.136

Rotational constants (GHz): 0.940, 0.297, 0.265

C=C[C@@H](C)C[C@@H](C=C)[C@@H]1CO1, C10H16O

27
C10H16O
H 0.586 0.494 -3.223
H 1.047 -1.694 1.987
H -1.032 -0.118 -3.586
C 1.047 1.124 1.829
C 0.601 1.295 3.209
H -2.154 -2.251 -0.753
H 2.148 -1.264 -0.837
C -1.958 -0.170 -1.010
C -0.448 0.465 -2.877
C -2.627 -1.278 -0.695
H 2.073 1.391 1.588
C 1.167 -1.185 1.036
H 1.285 1.674 3.956
H -0.606 -0.049 1.273
H -0.215 0.683 3.574
H -0.080 1.691 -0.437
H -0.164 -1.161 -1.505
O 0.233 2.238 2.195
H -2.458 0.793 -0.936
C 1.984 -1.720 0.129
C 0.413 0.111 0.907
H -3.658 -1.244 -0.373
H 2.508 -2.643 0.332
C 0.332 0.680 -0.506
C -0.533 -0.134 -1.474
H 1.339 0.786 -0.920
H -0.831 1.486 -2.881

Rotational constants (GHz): 1.397, 0.681, 0.612

C=C[C@@H](C)C[C@@H](C=C)[C@H]1CO1, C10H16O

27
C10H16O
C 1.453 -0.071 -1.610
H 0.140 1.206 1.301
H -0.173 -3.463 1.173
H -2.628 1.250 0.019
H -4.390 -0.015 1.253
C 1.479 0.427 -0.192
C -2.319 0.398 0.618
C -0.454 -2.640 0.532
C -3.358 -0.330 1.340
H -0.571 -2.850 -0.523
H -1.133 -0.538 -0.850
H -0.233 1.717 -0.339
H 3.473 1.282 -0.267
H -3.192 -1.368 1.595
C -0.644 -1.414 1.019
H 2.673 1.379 -2.552
C -1.008 -0.221 0.189
C 2.068 0.489 -2.652
C 0.080 0.860 0.266
H 2.483 1.847 1.081
H -0.519 -1.231 2.081
C 2.463 1.566 0.029
H 1.781 -0.418 0.436
H 1.984 0.061 -3.640
H 2.177 2.448 -0.546
O -2.504 0.599 2.022
H 0.872 -0.971 -1.782

Rotational constants (GHz): 1.815, 0.605, 0.540

CO[C@@H]1CC[C@@H](/C=N/O)[C@@H]2CCSCOC[C@@H]2C1, C13H23NO3S

41
C13H23NO3S
H -0.147 0.232 1.969
H 0.686 1.594 -5.206
H 1.466 -1.421 0.037
C -3.757 -0.067 0.978
C 1.039 1.129 -1.982
H -2.189 2.100 -0.560
H 0.949 2.208 -1.784
C 1.424 -0.593 0.748
H -1.271 -1.888 3.056
H -4.304 -0.955 0.670
O 2.703 -2.609 3.478
H -2.113 1.691 1.162
H 0.675 2.851 -3.951
O 1.226 0.941 -3.377
H -0.202 -2.375 1.001
C 0.443 1.804 -4.168
H -0.628 1.645 -4.020
C -0.236 0.452 -1.489
H -0.135 -0.629 -1.605
H 2.497 -0.388 -1.739
N 2.225 -2.347 2.181
H -4.469 0.740 1.182
C 2.311 0.609 -1.331
S -2.941 -0.358 2.562
H 2.091 1.483 0.655
H -1.067 0.752 -2.129
H 3.133 1.241 -1.670
H 0.038 1.749 0.182
C -0.538 0.842 -0.034
C -0.066 -0.221 0.974
C 1.969 -1.108 2.040
H 3.355 0.292 0.489
C -1.845 -1.732 2.140
C -0.889 -1.527 0.964
H -1.439 -1.606 0.029
O -2.904 0.248 -0.093
C -1.978 1.299 0.153
H -2.446 -2.627 1.975
C 2.329 0.520 0.195
H 2.872 -3.553 3.448
H 2.129 -0.418 2.869

Rotational constants (GHz): 0.390, 0.308, 0.185

CO[C@@H]1CC[C@@H](/C=N\O)[C@H]2CCSCOC[C@@H]2C1, C13H23NO3S

41
C13H23NO3S
H 3.566 1.634 2.104
O -2.796 -1.758 -1.523
C 3.077 1.437 1.149
H 0.160 2.630 -0.188
S 4.040 0.210 0.232
O 2.404 -1.604 1.422
H -2.273 -3.445 -0.414
N -2.192 2.573 1.158
C -0.309 1.641 -0.178
C -3.138 -2.830 -0.677
C -0.462 -1.332 -0.961
H -0.132 -0.995 1.127
C -1.904 -0.829 -0.919
H -0.496 -2.422 -0.907
H -3.853 -3.447 -1.215
C 1.597 1.114 1.371
O -2.141 3.578 0.175
C -2.114 0.485 -1.654
H 4.309 -2.057 0.726
H 2.248 -1.627 -0.646
H -1.309 2.439 -1.905
C 3.751 -1.264 1.235
H -3.601 -2.467 0.246
C 0.422 -0.839 0.193
C -1.310 1.676 0.944
H 4.160 -1.123 2.232
H -0.008 -1.090 -1.925
C -0.953 1.468 -1.566
H 3.175 2.338 0.541
H -2.824 4.182 0.473
H -2.197 -0.718 0.133
H 1.273 -2.810 0.243
H 1.141 2.034 1.747
H 1.505 0.377 2.164
C 1.630 -1.778 0.243
H 1.512 0.727 -0.748
C 0.835 0.646 0.109
H -1.320 0.894 1.694
H -2.288 0.235 -2.703
H -3.028 0.950 -1.284
H -0.157 1.169 -2.251

Rotational constants (GHz): 0.502, 0.269, 0.199

O/N=C(/OC(F)(F)F)[C@@H]1CCO[C@@H]2NCO[C@@H]2C1, C9H13F3N2O4

31
C9H13F3N2O4
H 0.691 2.062 1.731
C 0.814 0.016 -0.257
O -0.969 0.871 2.004
C 1.763 -0.876 -0.990
H 0.959 1.014 -0.674
O -2.939 0.161 -0.433
F 1.785 -4.330 -0.859
C -0.635 -0.442 -0.485
C 2.282 -3.181 -1.285
H 0.718 0.948 3.101
H -3.152 1.149 2.094
C 1.199 0.026 1.229
N 2.735 -0.573 -1.747
C 0.438 1.047 2.054
H -0.905 -1.204 0.245
F 2.249 -3.179 -2.609
C -1.586 1.524 0.922
H -1.489 1.388 -1.232
H -4.686 0.752 0.463
H 1.025 -0.970 1.641
F 3.544 -3.101 -0.892
C -1.627 0.694 -0.390
H -1.085 2.483 0.757
H 3.608 0.893 -2.470
O 1.502 -2.206 -0.742
N -2.989 1.713 1.269
H -0.738 -0.890 -1.473
H 2.265 0.243 1.328
O 2.869 0.820 -1.862
H -3.908 1.968 -0.588
C -3.738 1.179 0.150

Rotational constants (GHz): 0.779, 0.213, 0.200